Calculated effects of one substituent (gas phase, 298.15 K, ±2 kJ/mol)

Bond dissociation enthalpy

substituent: molecule; product; bond dissociation enthalpy (kJ/mol)
amino: NCOC(=O)CC1CC1; NCO[C]=O + [CH2]C1CC1; 372.1
methoxy: COCOC(=O)CC1CC1; COCO[C]=O + [CH2]C1CC1; 373.6
cyclopropyl: O=C(CC1CC1)OCC1CC1; O=[C]OCC1CC1 + [CH2]C1CC1; 376.5
ethyl: CCCOC(=O)CC1CC1; CCCO[C]=O + [CH2]C1CC1; 376.7
isopropyl: CC(C)COC(=O)CC1CC1; CC(C)CO[C]=O + [CH2]C1CC1; 376.7
aminomethyl: NCCOC(=O)CC1CC1; NCCO[C]=O + [CH2]C1CC1; 376.8
methyl: CCOC(=O)CC1CC1; CCO[C]=O + [CH2]C1CC1; 376.9
tert-butyl: CC(C)(C)COC(=O)CC1CC1; CC(C)(C)CO[C]=O + [CH2]C1CC1; 377.1
phenyl: O=C(CC1CC1)OCc1ccccc1; O=[C]OCc1ccccc1 + [CH2]C1CC1; 377.8
vinyl: C=CCOC(=O)CC1CC1; C=CCO[C]=O + [CH2]C1CC1; 378.2
H: COC(=O)CC1CC1; CO[C]=O + [CH2]C1CC1; 378.9
methylthio: CSCOC(=O)CC1CC1; CSCO[C]=O + [CH2]C1CC1; 379.2
acetoxy: CC(=O)OCOC(=O)CC1CC1; CC(=O)OCO[C]=O + [CH2]C1CC1; 380.2
hydroxymethyl: O=C(CC1CC1)OCCO; O=[C]OCCO + [CH2]C1CC1; 380.2
fluoro: O=C(CC1CC1)OCF; O=[C]OCF + [CH2]C1CC1; 380.5
acetamido: CC(=O)NCOC(=O)CC1CC1; CC(=O)NCO[C]=O + [CH2]C1CC1; 381.6
hydroxy: O=C(CC1CC1)OCO; O=[C]OCO + [CH2]C1CC1; 383.1
formyl: O=CCOC(=O)CC1CC1; O=[C]OCC=O + [CH2]C1CC1; 387.2
carboxy: O=C(O)COC(=O)CC1CC1; O=[C]OCC(=O)O + [CH2]C1CC1; 387.2
methylsulfonyl: CS(=O)(=O)COC(=O)CC1CC1; CS(=O)(=O)CO[C]=O + [CH2]C1CC1; 389.2

substituent: molecule; product; bond dissociation enthalpy (kJ/mol)
vinyl: C#CCC(C)C=C; C#C[CH2] + C=C[CH]C; 264.0
ethynyl: C#CCC(C)C#C; C#C[CH2] + C#C[CH]C; 279.5
acetyl: C#CCC(C)C(C)=O; C#C[CH2] + C[CH]C(C)=O; 289.0
dimethylamino: C#CCC(C)N(C)C; C#C[CH2] + C[CH]N(C)C; 292.0
cyano: C#CCC(C)C#N; C#C[CH2] + C[CH]C#N; 292.3
carbamoyl: C#CCC(C)C(N)=O; C#C[CH2] + C[CH]C(N)=O; 301.5
mercapto: C#CCC(C)S; C#C[CH2] + C[CH]S; 305.3
tert-butyl: C#CCC(C)C(C)(C)C; C#C[CH2] + C[CH]C(C)(C)C; 317.4
dimethoxyphosphoryl: C#CCC(C)P(=O)(OC)OC; C#C[CH2] + C[CH]P(=O)(OC)OC; 318.0
isopropyl: C#CCC(C)C(C)C; C#C[CH2] + C[CH]C(C)C; 321.3
hydroxy: C#CCC(C)O; C#C[CH2] + C[CH]O; 322.0
chloro: C#CCC(C)Cl; C#C[CH2] + C[CH]Cl; 322.0
ethyl: C#CCC(C)CC; C#C[CH2] + C[CH]CC; 324.1
methyl: C#CCC(C)C; C#C[CH2] + C[CH]C; 324.6
bromo: C#CCC(C)Br; C#C[CH2] + C[CH]Br; 325.8
acetoxy: C#CCC(C)OC(C)=O; C#C[CH2] + C[CH]OC(C)=O; 326.6
H: C#CCCC; C#C[CH2] + [CH2]C; 327.1
benzyl: C#CCC(C)Cc1ccccc1; C#C[CH2] + C[CH]Cc1ccccc1; 331.1
trifluoromethyl: C#CCC(C)C(F)(F)F; C#C[CH2] + C[CH]C(F)(F)F; 331.1
fluoro: C#CCC(C)F; C#C[CH2] + C[CH]F; 335.7

Deprotonation enthalpy

substituent: molecule; product; deprotonation enthalpy (kJ/mol)
cyano: N#Cc1nc2ccc(C3CC3)cc2[nH]1; N#Cc1nc2ccc(C3CC3)cc2[n-]1; 1360.9
nitro: O=[N+]([O-])c1nc2ccc(C3CC3)cc2[nH]1; O=[N+]([O-])c1nc2ccc(C3CC3)cc2[n-]1; 1362.7
methylsulfonyl: CS(=O)(=O)c1nc2ccc(C3CC3)cc2[nH]1; CS(=O)(=O)c1nc2ccc(C3CC3)cc2[n-]1; 1373.9
carboxy: O=C(O)c1nc2ccc(C3CC3)cc2[nH]1; O=C(O)c1nc2ccc(C3CC3)cc2[n-]1; 1382.2
fluoro: Fc1nc2ccc(C3CC3)cc2[nH]1; Fc1nc2ccc(C3CC3)cc2[n-]1; 1388.2
chloro: Clc1nc2ccc(C3CC3)cc2[nH]1; Clc1nc2ccc(C3CC3)cc2[n-]1; 1389.7
acetoxy: CC(=O)Oc1nc2ccc(C3CC3)cc2[nH]1; CC(=O)Oc1nc2ccc(C3CC3)cc2[n-]1; 1392.8
hydroxymethyl: OCc1nc2ccc(C3CC3)cc2[nH]1; OCc1nc2ccc(C3CC3)cc2[n-]1; 1401.2
mercapto: Sc1nc2ccc(C3CC3)cc2[nH]1; Sc1nc2ccc(C3CC3)cc2[n-]1; 1401.3
acetyl: CC(=O)c1nc2ccc(C3CC3)cc2[nH]1; CC(=O)c1nc2ccc(C3CC3)cc2[n-]1; 1415.4
carbamoyl: NC(=O)c1nc2ccc(C3CC3)cc2[nH]1; NC(=O)c1nc2ccc(C3CC3)cc2[n-]1; 1416.3
hydroxy: Oc1nc2ccc(C3CC3)cc2[nH]1; Oc1nc2ccc(C3CC3)cc2[n-]1; 1416.8
vinyl: C=Cc1nc2ccc(C3CC3)cc2[nH]1; C=Cc1nc2ccc(C3CC3)cc2[n-]1; 1417.9
dimethylamino: CN(C)c1nc2ccc(C3CC3)cc2[nH]1; CN(C)c1nc2ccc(C3CC3)cc2[n-]1; 1420.8
amino: Nc1nc2ccc(C3CC3)cc2[nH]1; Nc1nc2ccc(C3CC3)cc2[n-]1; 1423.7
methoxy: COc1nc2ccc(C3CC3)cc2[nH]1; COc1nc2ccc(C3CC3)cc2[n-]1; 1425.2
aminomethyl: NCc1nc2ccc(C3CC3)cc2[nH]1; NCc1nc2ccc(C3CC3)cc2[n-]1; 1425.6
cyclopropyl: c1cc2nc(C3CC3)[nH]c2cc1C1CC1; c1cc2nc(C3CC3)[n-]c2cc1C1CC1; 1426.5
H: c1nc2ccc(C3CC3)cc2[nH]1; c1nc2ccc(C3CC3)cc2[n-]1; 1426.7
methyl: Cc1nc2ccc(C3CC3)cc2[nH]1; Cc1nc2ccc(C3CC3)cc2[n-]1; 1432.3